# Computed bond dissociation enthalpies of CCC(Cc1ccc(C#N)cc1)=NO (gas phase, 298.15 K, ±2 kJ/mol)

bond: radicals formed | bond dissociation enthalpy (kJ/mol)
C-C: methyl radical ([CH3]) + [CH2]C(Cc1ccc(C#N)cc1)=NO | 324.2
C-C: ethyl radical ([CH2]C) + N#Cc1ccc(C[C]=NO)cc1 | 408.1
C-C: CC[C]=NO + [CH2]c1ccc(C#N)cc1 | 349.9
C-C: [CH2]C(CC)=NO + N#Cc1cc[c]cc1 | 381.4
C-C: CCC(Cc1cc[c]cc1)=NO + [C]#N | 560.8
N-O: CCC(=[N])Cc1ccc(C#N)cc1 + hydroxyl radical ([OH]) | 259.8
C-H: [CH2]CC(Cc1ccc(C#N)cc1)=NO + hydrogen atom ([H]) | 426.1
C-H: C[CH]C(Cc1ccc(C#N)cc1)=NO + hydrogen atom ([H]) | 364.3
C-H: CCC([CH]c1ccc(C#N)cc1)=NO + hydrogen atom ([H]) | 357.2
C-H: CCC(Cc1[c]cc(C#N)cc1)=NO + hydrogen atom ([H]) | 474.3
C-H: CCC(Cc1c[c]c(C#N)cc1)=NO + hydrogen atom ([H]) | 478.7
O-H: CCC(Cc1ccc(C#N)cc1)=N[O] + hydrogen atom ([H]) | 356.4